Deprotonation enthalpies (calculated, gas phase, 298.15 K, machine-learned potential, ±2 kJ/mol)

C=CCS(=O)(=O)NCN:

| ion formed | atom | deprotonation enthalpy (kJ/mol) |
| --- | --- | --- |
| C=CCS(=O)(=O)[N-]CN | N | 1435.6 |
| C=C[CH-]S(=O)(=O)NCN | C | 1475.9 |

C=CCS(=O)(=O)NCNC(C)=O:

| ion formed | atom | deprotonation enthalpy (kJ/mol) |
| --- | --- | --- |
| C=CCS(=O)(=O)[N-]CNC(C)=O | N | 1420.4 |
| C=CCS(=O)(=O)NC[N-]C(C)=O | N | 1446.0 |
| C=C[CH-]S(=O)(=O)NCNC(C)=O | C | 1456.1 |
| C=CCS(=O)(=O)NCNC([CH2-])=O | C | 1507.5 |

C=CCS(=O)(=O)NCOC:

| ion formed | atom | deprotonation enthalpy (kJ/mol) |
| --- | --- | --- |
| C=CCS(=O)(=O)[N-]COC | N | 1435.7 |
| C=C[CH-]S(=O)(=O)NCOC | C | 1476.9 |

C=CCS(=O)(=O)NCS:

| ion formed | atom | deprotonation enthalpy (kJ/mol) |
| --- | --- | --- |
| C=CCS(=O)(=O)NC[S-] | S | 1398.0 |
| C=CCS(=O)(=O)[N-]CS | N | 1417.2 |
| C=C[CH-]S(=O)(=O)NCS | C | 1469.6 |

C=CCS(=O)(=O)NC[N+](=O)[O-]:

| ion formed | atom | deprotonation enthalpy (kJ/mol) |
| --- | --- | --- |
| C=CCS(=O)(=O)[N-]C[N+](=O)[O-] | N | 1373.0 |
| C=CCS(=O)(=O)N[CH-][N+](=O)[O-] | C | 1406.6 |
| C=C[CH-]S(=O)(=O)NC[N+](=O)[O-] | C | 1445.5 |

C=CCS(=O)(=O)NCc1ccccc1:

| ion formed | atom | deprotonation enthalpy (kJ/mol) |
| --- | --- | --- |
| C=CCS(=O)(=O)[N-]Cc1ccccc1 | N | 1435.1 |
| C=C[CH-]S(=O)(=O)NCc1ccccc1 | C | 1478.8 |